Geometry, calculated (isolated molecules, Å, at the energy minimum)

CC(C)[C@@H]1CCC[C@@](CC[N+](=O)[O-])(C(N)=O)C1, C12H22N2O3

Rotational constants (GHz): 0.890, 0.268, 0.255

39
CC(C)[C@@H]1CCC[C@@](CC[N+](=O)[O-])(C(N)=O)C1
C -1.47 0.26 -0.20
H 1.58 -2.34 -0.79
C 2.02 -1.39 -0.48
C 0.92 -0.57 0.22
C -2.55 0.66 -2.49
H 1.89 -0.23 2.67
O 4.56 0.07 -0.28
H 0.02 -0.22 -1.68
C -1.01 1.70 -0.02
O 4.21 -0.24 1.84
H -4.84 0.46 -1.01
H 0.53 2.80 1.02
H 3.92 -2.38 -0.26
C -0.30 -0.59 -0.71
H -2.43 1.75 -2.46
C 1.34 0.90 0.44
N 1.13 -0.88 2.67
H 3.03 -2.23 1.27
H -2.88 -0.99 -1.18
N 4.08 -0.54 0.66
C 3.26 -1.75 0.33
H -1.82 2.32 0.36
C 0.56 -1.32 1.51
H -0.63 -1.63 -0.83
H -1.68 0.25 -3.01
H 1.68 1.27 -0.53
H 2.33 -0.86 -1.38
O -0.17 -2.29 1.49
H -4.09 0.29 0.58
H -0.13 1.44 1.92
H -0.72 2.12 -0.99
H 2.19 0.99 1.11
C -3.95 0.69 -0.43
H 1.00 -1.46 3.48
H -3.43 0.44 -3.09
H -1.74 -0.13 0.79
C 0.18 1.77 0.93
H -3.88 1.77 -0.35
C -2.71 0.09 -1.09

CC(C)[C@@H]1CCC[C@](CC[N+](=O)[O-])(C(N)=O)C1, C12H22N2O3

Rotational constants (GHz): 0.615, 0.284, 0.239

39
CC(C)[C@@H]1CCC[C@](CC[N+](=O)[O-])(C(N)=O)C1
H -0.97 3.32 0.39
H -0.53 3.66 -1.28
H 2.49 3.92 -0.93
H 0.23 4.55 0.02
C -0.75 -0.89 0.60
H -1.17 1.51 -1.72
H 1.22 -1.51 -0.04
H -1.82 -2.08 -0.87
C 2.10 2.93 -1.17
C -1.49 -1.05 -0.74
H 0.32 0.68 1.65
H 0.23 -1.19 -2.04
N 1.48 -4.02 0.61
H 1.43 0.49 -0.52
O -2.42 -2.32 1.58
C -1.72 -1.32 1.71
C 0.52 1.09 -0.44
H -1.18 1.20 0.87
H -0.19 -3.51 -0.49
H -1.21 0.26 2.95
C 0.19 -3.30 0.50
H -2.41 -0.45 -0.68
H 0.33 1.23 -2.59
H -1.24 -0.68 -2.84
H -0.47 -3.70 1.26
O 2.10 -4.24 -0.42
H 0.93 -1.69 1.69
C 0.48 -1.82 0.70
C -0.66 -0.57 -1.92
H 1.41 2.56 0.81
C -0.26 0.89 -1.74
C 0.99 2.54 -0.21
C -0.14 3.57 -0.27
C -0.29 0.57 0.75
O 1.87 -4.32 1.73
H 2.93 2.22 -1.12
H -2.35 -0.89 3.58
N -1.72 -0.60 2.85
H 1.74 2.95 -2.20

CC(C)[C@@H]1CCC[C@@H](N(C)C)CC1, C12H25N

Rotational constants (GHz): 1.635, 0.392, 0.363

38
CC(C)[C@@H]1CCC[C@@H](N(C)C)CC1
H -1.72 -0.18 -0.96
H 0.45 3.49 -1.96
C 2.51 -2.58 1.38
C -0.31 1.34 -0.42
H 2.95 -3.55 1.61
H -0.23 1.61 1.71
C -2.49 2.67 -0.34
N 1.12 -2.77 0.99
H 0.75 1.50 -0.66
H 0.80 -4.31 2.36
C 0.49 -1.57 0.43
H 0.36 -2.72 3.00
H -2.92 3.67 -0.36
C -0.41 0.79 1.00
C 0.55 -0.35 1.35
C -0.63 3.43 -1.82
C -0.88 0.33 -1.43
H -1.43 0.45 1.18
H -0.56 -1.85 0.28
C 1.11 -1.25 -0.94
H -0.57 3.32 0.30
H -1.31 0.86 -2.29
C 0.12 -0.69 -1.96
H -0.66 -3.51 1.78
C 0.37 -3.34 2.09
H 2.64 -1.93 2.25
H -1.03 4.45 -1.83
H -2.77 2.21 0.61
H -1.05 2.92 -2.69
H 1.93 -0.55 -0.80
H 3.07 -2.15 0.55
H -2.97 2.10 -1.14
H -0.44 -1.52 -2.41
H 1.57 0.04 1.35
C -0.98 2.72 -0.52
H 0.70 -0.24 -2.77
H 0.33 -0.66 2.38
H 1.54 -2.17 -1.33

CC(C)[C@@H]1CCC[C@H](N(C)C)CC1, C12H25N

Rotational constants (GHz): 1.429, 0.419, 0.370

38
CC(C)[C@@H]1CCC[C@H](N(C)C)CC1
C 3.50 -0.46 1.14
H -3.45 0.85 -3.31
H 2.85 -2.52 2.81
C 0.90 -0.64 -0.34
H 3.56 -1.04 0.22
C -2.86 0.38 -2.53
H 3.63 0.59 0.88
C 2.18 -0.69 1.86
H -1.14 -1.26 -0.67
H -0.40 0.83 -3.57
H -2.71 0.07 0.29
C -0.97 1.68 -3.17
H 1.19 0.98 1.03
H 1.66 -0.14 -0.94
H 1.09 -2.36 2.75
H -0.06 -0.26 2.96
C 2.02 -2.17 2.20
H -0.26 2.44 -2.84
H 1.17 -1.70 -0.35
N -1.86 1.33 -2.08
H -2.64 1.82 0.27
H -0.33 1.63 -0.75
H -0.76 1.84 1.81
C -1.11 0.88 -0.89
C -0.31 -0.24 1.90
H -0.29 -0.72 -2.10
H -2.06 0.87 2.46
H -1.56 2.10 -3.99
H 4.34 -0.75 1.76
H -2.43 -0.54 -2.95
H -3.53 0.11 -1.72
C 0.99 -0.10 1.10
H 2.00 -2.79 1.30
C -0.45 -0.50 -1.04
C -2.03 0.92 0.33
H -0.80 -1.20 1.69
C -1.30 0.90 1.68
H 2.23 -0.15 2.81

CC(C)[C@@H]1CCC[C@@](O)(CO)CC1, C11H22O2

Rotational constants (GHz): 1.614, 0.408, 0.382

35
CC(C)[C@@H]1CCC[C@@](O)(CO)CC1
H 2.24 0.45 3.95
O -3.63 -0.86 -2.43
H 0.07 -1.98 -2.53
H -4.05 -0.60 -1.60
H -2.57 0.70 -0.59
C 0.99 0.84 2.23
H -2.02 0.59 -3.00
H 2.14 -1.13 0.43
C -1.31 -0.63 -1.68
C -0.62 0.94 0.27
C -0.01 -1.42 -1.60
H 1.63 -1.01 3.16
C 1.63 -0.26 0.01
H 1.08 0.37 -1.98
H -0.09 -2.15 -0.79
H 2.46 2.19 1.36
C 1.24 -0.55 -1.43
C -1.70 0.07 -0.38
H -1.11 1.56 1.02
H 0.11 0.96 2.87
O -1.14 0.35 -2.71
H 1.81 2.72 2.90
C 1.55 2.24 1.96
H -2.14 -2.06 -3.04
H -2.02 -0.68 0.35
H 2.08 -1.05 -1.91
H 2.38 0.54 -0.00
H 2.94 -0.09 2.43
H 0.02 -0.80 1.30
H -0.21 1.63 -0.47
C 2.01 -0.00 2.98
C -2.44 -1.57 -2.12
C 0.48 0.13 0.95
H 0.83 2.87 1.44
H -2.62 -2.32 -1.35

CC(C)[C@@H]1CCC[C@](O)(CO)CC1, C11H22O2

Rotational constants (GHz): 1.531, 0.419, 0.379

35
CC(C)[C@@H]1CCC[C@](O)(CO)CC1
H -0.74 0.05 -2.94
C -1.72 0.40 -2.61
H -4.30 -0.07 -1.72
H -0.08 2.36 1.86
C 1.99 -0.30 1.12
H -0.24 0.68 2.30
H 1.61 1.52 0.05
H 1.65 -0.83 2.99
C -3.57 0.16 -0.94
H -0.12 -1.87 -1.09
C -2.18 -0.33 -1.34
C 0.98 -1.35 0.67
H -1.94 1.57 0.65
H 0.30 -1.56 1.51
O 2.43 -0.61 2.46
H -3.58 1.24 -0.79
H 2.14 1.72 1.71
C 1.48 1.14 1.06
C 0.02 1.35 1.48
H -3.90 -0.31 -0.02
H -2.43 0.23 -3.42
H 0.72 -0.35 -1.23
H -1.62 -0.82 0.64
C 0.13 -0.96 -0.54
C -0.97 1.18 0.33
H -1.66 1.47 -2.44
H 3.05 -0.28 -0.75
C 3.28 -0.39 0.31
H -0.64 1.82 -0.50
O 3.93 -1.63 0.47
H 1.53 -2.26 0.48
H 3.93 0.44 0.60
H 3.97 -1.78 1.42
H -2.27 -1.39 -1.59
C -1.18 -0.25 -0.18